**Isomers, computed (gas phase, 298.15 K)**

C13H19N3O3 (±0.3 kcal/mol)

| isomer | ΔH relative to the lowest isomer listed (kcal/mol) |
| --- | --- |
| CCOc1nn[nH]c1C(=O)/C=C\[C@H]1CCCCCO1 | 1.1 |
| CCOc1nn[nH]c1C(=O)/C=C/[C@H]1CCCCCO1 | 0.0 |

C12H11NO4S2 (±0.8 kcal/mol)

| isomer | ΔH relative to the lowest isomer listed (kcal/mol) |
| --- | --- |
| O=C[C@H](O)[C@@]1(Sc2ncsc2Cc2ccoc2)CO1 | 31.4 |
| CS(=O)(=O)c1ccnc(S(=O)(=O)c2ccccc2)c1 | 0.0 |

C8H9F2NS (±0.2 kcal/mol)

| isomer | ΔH relative to the lowest isomer listed (kcal/mol) |
| --- | --- |
| N#C[C@@]1(C(F)F)[C@H]2CCSC[C@H]21 | 0.0 |
| N#C[C@]1(C(F)F)[C@H]2CCSC[C@H]21 | 1.7 |
| N#C[C@]1(C(F)F)[C@@H]2CCSC[C@H]21 | 21.4 |
| N#C[C@]1(C(F)F)[C@H]2CCSC[C@@H]21 | 21.6 |

C14H18N2OS2 (±0.3 kcal/mol)

| isomer | ΔH relative to the lowest isomer listed (kcal/mol) |
| --- | --- |
| CC[C@]12CCCS[C@H]1CS[C@H](C#Cc1conn1)C2 | 4.7 |
| CC[C@]12CCCS[C@@H]1CS[C@@H](C#Cc1conn1)C2 | 0.0 |
| CC[C@]12CCCS[C@H]1CS[C@@H](C#Cc1conn1)C2 | 4.2 |
| CC[C@]12CCCS[C@@H]1CS[C@H](C#Cc1conn1)C2 | 5.6 |

C10H9F (±0.2 kcal/mol)

| isomer | ΔH relative to the lowest isomer listed (kcal/mol) |
| --- | --- |
| C=C(F)/C=C/c1ccccc1 | 0.0 |
| C=C(F)/C=C\c1ccccc1 | 5.3 |

C8H12NOPS (±0.2 kcal/mol)

| isomer | ΔH relative to the lowest isomer listed (kcal/mol) |
| --- | --- |
| CP(C)/C(Cc1cccs1)=N\O | 0.6 |
| CP(C)/C(Cc1cccs1)=N/O | 0.0 |

C4H4N2O2 (±0.18 kcal/mol)

| isomer | ΔH relative to the lowest isomer listed (kcal/mol) |
| --- | --- |
| N#C/C=N\C(=O)CO | 0.8 |
| N#C/C=N/C(=O)CO | 0.0 |

C8H16O2S (±0.2 kcal/mol)

| isomer | ΔH relative to the lowest isomer listed (kcal/mol) |
| --- | --- |
| CC(C)(C)/C=C\CS(C)(=O)=O | 4.4 |
| CC(C)(C)/C=C/CS(C)(=O)=O | 0.0 |